# Computed conformers of CC1=C[C@@H]1[N+](=O)[O-] (isolated molecules, atoms numbered as in the SMILES, hydrogens last, ±0.4 kJ/mol)

conformer: shape, energy above the lowest (kJ/mol)
1: C3-C4-N5-O6 149°, 0.00
2: C3-C4-N5-O6 59°, 18.74

12
CC1=C[C@@H]1[N+](=O)[O-] conformer 1, 0.00 kJ/mol
C 0.2730 -1.7134 -0.6201
C -0.0185 -0.5916 0.2870
C -0.6612 -0.0227 1.2558
C 0.3342 0.8197 0.5631
N -0.1649 1.8524 -0.3998
O 0.5138 2.8613 -0.5139
O -1.1967 1.6198 -1.0091
H 1.3314 -1.9656 -0.5824
H 0.0352 -1.4208 -1.6418
H -0.3148 -2.5878 -0.3555
H -1.3979 -0.0254 2.0351
H 1.2664 1.1739 0.9816

12
CC1=C[C@@H]1[N+](=O)[O-] conformer 2, 18.74 kJ/mol
C 0.5292 -1.3873 -1.0994
C 0.0967 -0.6285 0.0860
C -0.5624 -0.4949 1.2015
C 0.2164 0.6742 0.7648
N -0.5258 1.8349 0.1691
O -1.3753 2.3796 0.8560
O -0.2222 2.1614 -0.9706
H 0.1111 -2.3901 -1.0955
H 1.6163 -1.4506 -1.1236
H 0.2110 -0.8663 -2.0010
H -1.2076 -0.8814 1.9664
H 1.1125 1.0489 1.2464